Bond dissociation enthalpies (calculated, gas phase, 298.15 K, ±0.019 eV)

**Cc1nc(F)c[nH]1**

bond  radicals formed                           bond dissociation enthalpy (eV)
C-H   [CH2]c1nc(F)c[nH]1 + hydrogen atom ([H])  3.854
N-H   CC1=NC(F)=C[N]1 + hydrogen atom ([H])     3.865
C-C   methyl radical ([CH3]) + Fc1c[nH][c]n1    4.813
C-H   Cc1nc(F)[c][nH]1 + hydrogen atom ([H])    5.300
C-F   Cc1n[c]c[nH]1 + fluorine atom ([F])       5.618

**Cc1nc(O)c[nH]1**

bond  radicals formed                           bond dissociation enthalpy (eV)
O-H   Cc1nc([O])c[nH]1 + hydrogen atom ([H])    3.524
N-H   CC1=NC(O)=C[N]1 + hydrogen atom ([H])     3.652
C-H   [CH2]c1nc(O)c[nH]1 + hydrogen atom ([H])  3.799
C-C   methyl radical ([CH3]) + Oc1c[nH][c]n1    4.794
C-O   Cc1n[c]c[nH]1 + hydroxyl radical ([OH])   5.075
C-H   Cc1nc(O)[c][nH]1 + hydrogen atom ([H])    5.077